## Computed electron affinities of radicals (isolated molecules, 298.15 K, from a machine-learned potential, ±3 kJ/mol)

| radical | anion | electron affinity (kJ/mol) |
| --- | --- | --- |
| [CH2]C(=O)Oc1cccc(C(=O)NCC2CC2)c1 | [CH2-]C(=O)Oc1cccc(C(=O)NCC2CC2)c1 | 235 |
| CC(=O)Oc1cccc(C(=O)[N]CC2CC2)c1 | CC(=O)Oc1cccc(C(=O)[N-]CC2CC2)c1 | 299 |
| [CH2]C(=O)Oc1cccc(C(=O)NCCN)c1 | [CH2-]C(=O)Oc1cccc(C(=O)NCCN)c1 | 236 |
| CC(=O)Oc1cccc(C(=O)[N]CCN)c1 | CC(=O)Oc1cccc(C(=O)[N-]CCN)c1 | 304 |
| [CH2]C(=O)Oc1cccc(C(=O)NCF)c1 | [CH2-]C(=O)Oc1cccc(C(=O)NCF)c1 | 248 |
| CC(=O)Oc1cccc(C(=O)[N]CF)c1 | CC(=O)Oc1cccc(C(=O)[N-]CF)c1 | 332 |
| [CH2]C(=O)Oc1cccc(C(=O)NCN(C)C)c1 | [CH2-]C(=O)Oc1cccc(C(=O)NCN(C)C)c1 | 240 |
| CC(=O)Oc1cccc(C(=O)[N]CN(C)C)c1 | CC(=O)Oc1cccc(C(=O)[N-]CN(C)C)c1 | 301 |
| [CH2]C(=O)Oc1cccc(C(=O)NCN)c1 | [CH2-]C(=O)Oc1cccc(C(=O)NCN)c1 | 241 |
| CC(=O)Oc1cccc(C(=O)[N]CN)c1 | CC(=O)Oc1cccc(C(=O)[N-]CN)c1 | 306 |
| CC(=O)Oc1cccc(C(=O)NC[NH])c1 | CC(=O)Oc1cccc(C(=O)NC[NH-])c1 | 151 |
| [CH2]C(=O)Oc1cccc(C(=O)NCO)c1 | [CH2-]C(=O)Oc1cccc(C(=O)NCO)c1 | 244 |
| CC(=O)Oc1cccc(C(=O)[N]CO)c1 | CC(=O)Oc1cccc(C(=O)[N-]CO)c1 | 322 |
| CC(=O)Oc1cccc(C(=O)NC[O])c1 | CC(=O)Oc1cccc(C(=O)NC[O-])c1 | 251 |